# Deprotonation enthalpies, calculated (isolated molecules, 298.15 K, ±0.5 kcal/mol)

## O=C(NCO)NC[N+](=O)[O-]

ion formed,atom,deprotonation enthalpy (kcal/mol)
O=C([N-]C[N+](=O)[O-])NCO,N,338.5
O=C(N[CH-][N+](=O)[O-])NCO,C,340.8
O=C([N-]CO)NC[N+](=O)[O-],N,342.5
O=C(NC[O-])NC[N+](=O)[O-],O,345.1

## COC(=O)c1cncn1C(=O)N(C(N)=O)c1cc(C)cc(N)c1

ion formed,atom,deprotonation enthalpy (kcal/mol)
COC(=O)c1cncn1C(=O)N(C([NH-])=O)c1cc(C)cc(N)c1,N,344.9
COC(=O)c1cncn1C(=O)N(C(N)=O)c1cc(C)cc([NH-])c1,N,354.0

## CC(C[N+](=O)[O-])CC(C)(C)C

ion formed,atom,deprotonation enthalpy (kcal/mol)
CC([CH-][N+](=O)[O-])CC(C)(C)C,C,354.1

## CC(=O)NC1CC(Cc2ccccc2)CCC1=O

ion formed,atom,deprotonation enthalpy (kcal/mol)
CC(=O)N[C-]1CC(Cc2ccccc2)CCC1=O,C,355.0
CC(=O)NC1CC(Cc2ccccc2)C[CH-]C1=O,C,355.6
CC(=O)[N-]C1CC(Cc2ccccc2)CCC1=O,N,356.9
[CH2-]C(=O)NC1CC(Cc2ccccc2)CCC1=O,C,371.0

## OC1C2CC12

ion formed,atom,deprotonation enthalpy (kcal/mol)
[O-]C1C2CC12,O,367.8